A relaxed molecule, calculated positions (Å). Atoms in no particular order

Positions:
H1 -6.019 -1.963 -2.338
H2 -1.684 0.511 -1.213
H3 1.768 3.267 1.426
C4 -1.054 -0.359 -1.060
C5 2.583 0.779 2.210
H6 3.136 -0.154 2.104
C7 -5.665 -2.204 -1.337
H8 1.836 0.644 2.994
H9 0.819 0.556 -1.633
H10 0.662 2.768 0.139
C11 -4.230 -1.971 -1.226
C12 -1.635 -1.567 -1.013
H13 0.227 -0.148 1.286
H14 2.319 -1.172 -0.744
H15 0.924 -2.090 -0.027
C16 0.390 -0.101 -0.887
H17 -1.026 -2.453 -0.883
H18 3.643 0.527 -0.280
H19 0.328 2.319 1.813
C20 -3.042 -1.768 -1.132
H21 3.279 1.553 2.538
H22 -5.903 -3.246 -1.135
C23 3.006 1.403 -0.158
H24 2.588 1.665 -1.129
C25 0.952 0.064 0.506
C26 1.920 1.169 0.889
C27 1.122 2.459 1.078
H28 3.642 2.230 0.160
C29 1.327 -1.133 -0.320
H30 -6.213 -1.586 -0.628

Bonds of each atom but hydrogen, with their lengths:
C4: H2 1.085, C12 1.341, C16 1.477
C5: H6 1.090, H8 1.091, H21 1.091, C26 1.529
C7: H1 1.089, C11 1.458, H22 1.088, H30 1.089
C11: C7 1.458, C20 1.209
C12: C4 1.341, H17 1.083, C20 1.426
C16: C4 1.477, H9 1.083, C25 1.511, C29 1.505
C20: C11 1.209, C12 1.426
C23: H18 1.090, H24 1.089, C26 1.527, H28 1.091
C25: H13 1.086, C16 1.511, C26 1.518, C29 1.502
C26: C5 1.529, C23 1.527, C25 1.518, C27 1.529
C27: H3 1.091, H10 1.090, H19 1.091, C26 1.529
C29: H14 1.080, H15 1.079, C16 1.505, C25 1.502

Double bond: C4=C12
Triple bond: C11#C20

C12=C4 E: C20 and C16 on opposite sides

SMILES: CC#C/C=C/[C@@H]1C[C@H]1C(C)(C)C

Atoms in the order of the SMILES: C7, C11, C20, C12, C4, C16, C29, C25, C26, C27, C23, C5